Computed geometry of Nc1ccnc(/N=C\[C@@H]2CCNc3sccc32)c1, C13H14N4S (isolated molecules, Å, at the energy minimum)

Rotational constants (GHz): 0.797, 0.199, 0.177

32
Nc1ccnc(/N=C\[C@@H]2CCNc3sccc32)c1
H -0.246 2.546 -1.785
C 1.733 2.660 -0.996
C -1.933 -1.706 1.511
C 0.294 2.176 -0.910
C 0.228 0.641 -0.875
H 3.274 2.520 -2.379
H 2.296 2.272 -0.137
C 2.203 -1.480 -3.294
H -1.461 0.318 -2.243
H 0.561 -2.046 -2.022
C -1.394 -0.726 3.619
H 0.487 0.301 0.128
H -2.313 -3.806 2.972
C 2.143 0.855 -2.484
C -1.781 -0.441 0.948
H 2.457 -2.389 -3.810
C -1.294 0.485 2.962
N 2.320 2.218 -2.260
H 1.771 3.747 -0.969
H -1.227 -0.786 4.686
C -1.173 0.200 -1.198
H -1.965 -3.114 4.459
N -1.469 0.655 1.645
S 3.088 -0.035 -3.619
C -1.720 -1.866 2.876
H -2.217 -2.538 0.881
C 1.188 0.076 -1.888
N -2.051 -0.304 -0.426
C 1.231 -1.271 -2.365
N -1.785 -3.111 3.471
H -1.053 1.380 3.521
H -0.192 2.568 -0.019